# Conformers (calculated, gas phase, atoms numbered as in the SMILES, hydrogens last, ±0.1 kcal/mol)

## CCCC(=O)F

conformer	shape	ΔE (kcal/mol)
1	C1-C2-C3-C4 69°; C2-C3-C4-O5 9°	0.00
2	C1-C2-C3-C4 -180°; C2-C3-C4-O5 0°	0.00
3	C1-C2-C3-C4 -59°; C2-C3-C4-O5 121°	0.66
4	C1-C2-C3-C4 180°; C2-C3-C4-O5 -180°	1.98

## CN(C)CC(=O)F

conformer	shape	ΔE (kcal/mol)
1	C1-N2-C4-C5 -65°; N2-C4-C5-O6 0°	0.00
2	C1-N2-C4-C5 167°; N2-C4-C5-O6 1°	0.64
3	C1-N2-C4-C5 -72°; N2-C4-C5-O6 -104°	1.79
4	C1-N2-C4-C5 67°; N2-C4-C5-O6 179°	2.13
5	C1-N2-C4-C5 164°; N2-C4-C5-O6 -95°	3.26